Calculated enthalpies of isomers (isolated molecules, 298.15 K)

**C15H18O3 (±3 kJ/mol)**

isomer                                 enthalpy above the lowest of these (kJ/mol)
C=C[C@@H](OC/C=C/Cc1ccccc1)OC(C)=O     0.0
C=C[C@@H](OC(=O)COc1ccccc1)C1CCC1      41.6
C=C[C@@H](OC(=O)Cc1ccc(OC)cc1)C1CC1    42.1
C=C[C@H](C[C@H](C=C)C(=O)OC)Oc1ccccc1  16.5
C=C[C@@H](OC/C=C/CC(C)=O)Oc1ccccc1     65.7

**C4H8BClO3 (±0.8 kJ/mol)**

isomer             enthalpy above the lowest of these (kJ/mol)
OB(O)C/C(O)=C/CCl  0.0
OB(O)C/C(O)=C\CCl  5.4